## Calculated enthalpies of isomers (isolated molecules, 298.15 K)

### C15H14O2 (±0.3 kcal/mol)

isomer: relative enthalpy (kcal/mol)
OCc1cccc(/C=C/Oc2ccccc2)c1: 0.7
OCc1cccc(/C=C\Oc2ccccc2)c1: 0.0

### C10H10BrNS (±0.6 kcal/mol)

C=C[C@@H](Br)S/C=C/c1ccncc1: 30.4
C=C[C@@H](S/C=C\Br)c1ccncc1: 33.3
N#Cc1ccc([C@@H](Br)CCS)cc1: 0.0
N#Cc1ccc(CC[C@@H](S)Br)cc1: 0.7

### C9H16O3S (±0.2 kcal/mol)

CC(C)[C@@H]1CC[C@H](S(C)(=O)=O)C1=O: 0.0
CC(C)[C@@H]1CC[C@@H](S(C)(=O)=O)C1=O: 0.7